Computed forces (±0.2 kcal/mol/Å), one bond to hydrogen stretched or pressed. Atoms in the order of the SMILES, hydrogens last

| molecule | bond | relaxed length (Å) | length (Å) | force on H, away from its neighbour (kcal/mol/Å) | energy above the relaxed shape (kcal/mol) |
| --- | --- | --- | --- | --- | --- |
| CC#C[C@@H]1C=C1S | C5–H12 | 1.072 | 0.943 | 161.1 | 9.1 |
| C=C[C@@H](N)N/C=C/[C@@H]1CO1 | C3–H14 | 1.096 | 0.965 | 140.6 | 8.1 |
| CSC[C@@H](C(=O)O)c1ccc([N+](=O)[O-])cc1 | C15–H26 | 1.079 | 0.992 | 91.2 | 3.6 |
| N#C[C@@](N)(CC1CCC1)c1ccc(N)cc1 | N14–H31 | 1.006 | 0.926 | 110.0 | 4.1 |
| C#CCC1=CCCS1(=O)=O | C1–H11 | 1.061 | 0.976 | 100.3 | 3.9 |
| C=C(C)c1ccc(-c2ccc([N+](=O)[O-])cc2)o1 | C9–H25 | 1.080 | 0.950 | 156.0 | 8.9 |